Conformers (computed, isolated molecules, atoms numbered as in the SMILES, hydrogens last, ±0.4 kJ/mol):

CN(C)CC(=O)CCl:

{"conformer": "1", "shape": "C1-N2-C4-C5 165°; N2-C4-C5-O6 130°; C4-C5-C7-Cl8 -57°", "delta_e_kj_per_mol": 0.00}
{"conformer": "2", "shape": "C1-N2-C4-C5 -70°; N2-C4-C5-O6 139°; C4-C5-C7-Cl8 -177°", "delta_e_kj_per_mol": 2.87}
{"conformer": "3", "shape": "C1-N2-C4-C5 -69°; N2-C4-C5-O6 138°; C4-C5-C7-Cl8 124°", "delta_e_kj_per_mol": 7.77}
{"conformer": "4", "shape": "C1-N2-C4-C5 -66°; N2-C4-C5-O6 5°; C4-C5-C7-Cl8 70°", "delta_e_kj_per_mol": 7.91}
{"conformer": "5", "shape": "C1-N2-C4-C5 -167°; N2-C4-C5-O6 2°; C4-C5-C7-Cl8 68°", "delta_e_kj_per_mol": 9.17}

CN(C)CC(=O)[S@@](C)=O:

{"conformer": "1", "shape": "C1-N2-C4-C5 86°; N2-C4-C5-O6 -98°; C4-C5-S7-C8 -106°", "delta_e_kj_per_mol": 0.00}
{"conformer": "2", "shape": "C1-N2-C4-C5 72°; N2-C4-C5-O6 -5°; C4-C5-S7-C8 -126°", "delta_e_kj_per_mol": 1.44}
{"conformer": "3", "shape": "C1-N2-C4-C5 65°; N2-C4-C5-O6 -2°; C4-C5-S7-C8 -125°", "delta_e_kj_per_mol": 2.18}
{"conformer": "4", "shape": "C1-N2-C4-C5 166°; N2-C4-C5-O6 2°; C4-C5-S7-C8 -121°", "delta_e_kj_per_mol": 2.86}

CN(C)CC(N)=O:

{"conformer": "1", "shape": "C1-N2-C4-C5 76°; N2-C4-C5-N6 27°; C4-C5-N6-H16 179°", "delta_e_kj_per_mol": 0.00}
{"conformer": "2", "shape": "C1-N2-C4-C5 66°; N2-C4-C5-N6 177°; C4-C5-N6-H16 176°", "delta_e_kj_per_mol": 17.18}
{"conformer": "3", "shape": "C1-N2-C4-C5 -67°; N2-C4-C5-N6 168°; C4-C5-N6-H16 3°", "delta_e_kj_per_mol": 20.50}
{"conformer": "4", "shape": "C1-N2-C4-C5 -170°; N2-C4-C5-N6 -165°; C4-C5-N6-H16 14°", "delta_e_kj_per_mol": 20.56}

COC(=O)C(=O)CC(C)(C)C:

{"conformer": "1", "shape": "C1-O2-C3-O4 0°; O2-C3-C5-O6 26°; C3-C5-C7-C8 91°; C5-C7-C8-C9 -55°", "delta_e_kj_per_mol": 0.00}
{"conformer": "2", "shape": "C1-O2-C3-O4 0°; O2-C3-C5-O6 -18°; C3-C5-C7-C8 -93°; C5-C7-C8-C9 -66°", "delta_e_kj_per_mol": 0.08}
{"conformer": "3", "shape": "C1-O2-C3-O4 0°; O2-C3-C5-O6 0°; C3-C5-C7-C8 180°; C5-C7-C8-C9 -61°", "delta_e_kj_per_mol": 1.65}